Electron affinities of radicals, calculated (isolated molecules, 298.15 K, ±2 kJ/mol):

{"radical": "C=Cc1cccc(C(=O)[CH]N(C)C)c1", "anion": "C=Cc1cccc(C(=O)[CH-]N(C)C)c1", "electron_affinity_kj_per_mol": 140.6}
{"radical": "C#C[C](N)C(=O)OCO", "anion": "C#C[C-](N)C(=O)OCO", "electron_affinity_kj_per_mol": 164.5}
{"radical": "[CH2]C(=O)NC(C)Cc1ccccc1", "anion": "[CH2-]C(=O)NC(C)Cc1ccccc1", "electron_affinity_kj_per_mol": 167.1}
{"radical": "C#CC([NH])C(=O)OCO", "anion": "C#CC([NH-])C(=O)OCO", "electron_affinity_kj_per_mol": 171.2}
{"radical": "C#C[CH]C(=O)N(C)CCl", "anion": "C#C[CH-]C(=O)N(C)CCl", "electron_affinity_kj_per_mol": 226.4}
{"radical": "CC(=O)[N]C(C)Cc1ccccc1", "anion": "CC(=O)[N-]C(C)Cc1ccccc1", "electron_affinity_kj_per_mol": 271.3}
{"radical": "[C]#CC(N)C(=O)OCO", "anion": "[C-]#CC(N)C(=O)OCO", "electron_affinity_kj_per_mol": 333.8}
{"radical": "[C]#CCC(=O)N(C)CCl", "anion": "[C-]#CCC(=O)N(C)CCl", "electron_affinity_kj_per_mol": 336.2}